**Computed enthalpies of homolysis (isolated molecules, 298.15 K, from a machine-learned potential, ±2 kJ/mol)**

**CCc1cccc(OCC=O)c1**

| bond | radicals formed | enthalpy of homolysis (kJ/mol) |
| --- | --- | --- |
| C-C | [CH3] + [CH2]c1cccc(OCC=O)c1 | 324 |
| C-C | [CH2]C + O=CCOc1c[c]ccc1 | 428 |
| C-O | CCc1c[c]ccc1 + [O]CC=O | 425 |
| C-O | CCc1cccc([O])c1 + [CH2]C=O | 239 |
| C-C | [CH2]Oc1cccc(CC)c1 + [CH]=O | 331 |
| C-H | [CH2]Cc1cccc(OCC=O)c1 + [H] | 426 |
| C-H | C[CH]c1cccc(OCC=O)c1 + [H] | 367 |
| C-H | CCc1[c]ccc(OCC=O)c1 + [H] | 476 |
| C-H | CCc1c[c]cc(OCC=O)c1 + [H] | 471 |
| C-H | CCc1cc[c]c(OCC=O)c1 + [H] | 472 |
| C-H | CCc1cccc(O[CH]C=O)c1 + [H] | 354 |
| C-H | CCc1cccc(OC[C]=O)c1 + [H] | 376 |
| C-H | CCc1[c]c(OCC=O)ccc1 + [H] | 469 |

**CCc1cccc(OCCN)c1**

| bond | radicals formed | enthalpy of homolysis (kJ/mol) |
| --- | --- | --- |
| C-C | [CH3] + [CH2]c1cccc(OCCN)c1 | 324 |
| C-C | [CH2]C + NCCOc1c[c]ccc1 | 426 |
| C-O | CCc1c[c]ccc1 + NCC[O] | 426 |
| C-O | CCc1cccc([O])c1 + [CH2]CN | 284 |
| C-C | [CH2]Oc1cccc(CC)c1 + [CH2]N | 341 |
| C-N | [CH2]COc1cccc(CC)c1 + [NH2] | 365 |
| C-H | [CH2]Cc1cccc(OCCN)c1 + [H] | 425 |
| C-H | C[CH]c1cccc(OCCN)c1 + [H] | 365 |
| C-H | CCc1[c]ccc(OCCN)c1 + [H] | 475 |
| C-H | CCc1c[c]cc(OCCN)c1 + [H] | 470 |
| C-H | CCc1cc[c]c(OCCN)c1 + [H] | 472 |
| C-H | CCc1cccc(O[CH]CN)c1 + [H] | 404 |
| C-H | CCc1cccc(OC[CH]N)c1 + [H] | 386 |
| N-H | CCc1cccc(OCC[NH])c1 + [H] | 421 |
| C-H | CCc1[c]c(OCCN)ccc1 + [H] | 471 |